**Conformers (computed, gas phase, atoms numbered as in the SMILES, hydrogens last, machine-learned potential, ±0.4 kJ/mol)**

**CN(C)/C=C(/B(O)O)C1CC1**

{"conformer": "1", "shape": "C1-N2-C4-C5 177°; C4-C5-B6-O7 180°; C5-B6-O7-H19 3°; C5-B6-O8-H20 -179°; C4-C5-C9-C10 53°", "relative_energy_kj_per_mol": 0.0}
{"conformer": "2", "shape": "C1-N2-C4-C5 -7°; C4-C5-B6-O7 2°; C5-B6-O7-H19 180°; C5-B6-O8-H20 -2°; C4-C5-C9-C10 -128°", "relative_energy_kj_per_mol": 0.7}
{"conformer": "3", "shape": "C1-N2-C4-C5 62°; C4-C5-B6-O7 -28°; C5-B6-O7-H19 -7°; C5-B6-O8-H20 180°; C4-C5-C9-C10 162°", "relative_energy_kj_per_mol": 14.5}
{"conformer": "4", "shape": "C1-N2-C4-C5 -171°; C4-C5-B6-O7 168°; C5-B6-O7-H19 -179°; C5-B6-O8-H20 178°; C4-C5-C9-C10 160°", "relative_energy_kj_per_mol": 24.4}

**CN(C)/C=C(\B(O)O)C1CC1**

{"conformer": "1", "shape": "C1-N2-C4-C5 -119°; C4-C5-B6-O7 0°; C5-B6-O7-H19 0°; C5-B6-O8-H20 -180°; C4-C5-C9-C10 145°", "relative_energy_kj_per_mol": 0.0}
{"conformer": "2", "shape": "C1-N2-C4-C5 -8°; C4-C5-B6-O7 -18°; C5-B6-O7-H19 -176°; C5-B6-O8-H20 -6°; C4-C5-C9-C10 -35°", "relative_energy_kj_per_mol": 15.9}
{"conformer": "3", "shape": "C1-N2-C4-C5 -121°; C4-C5-B6-O7 0°; C5-B6-O7-H19 0°; C5-B6-O8-H20 0°; C4-C5-C9-C10 144°", "relative_energy_kj_per_mol": 19.3}

**CC[C@H](c1nc(F)nnc1CO)[C@@H]1C[C@H](NN)O[C@H]1O**

{"conformer": "1", "shape": "C1-C2-C3-C4 -70°; C2-C3-C4-N5 -38°; N9-C10-C11-O12 -5°; C10-C11-O12-H29 7°; C2-C3-C13-C14 48°; hydrogen bond O12-H···N9 2.01 Å", "relative_energy_kj_per_mol": 0.0}
{"conformer": "2", "shape": "C1-C2-C3-C4 -69°; C2-C3-C4-N5 -38°; N9-C10-C11-O12 -6°; C10-C11-O12-H29 9°; C2-C3-C13-C14 43°; hydrogen bond O12-H···N9 2.01 Å", "relative_energy_kj_per_mol": 0.6}
{"conformer": "3", "shape": "C1-C2-C3-C4 -174°; C2-C3-C4-N5 -62°; N9-C10-C11-O12 -115°; C10-C11-O12-H29 170°; C2-C3-C13-C14 176°", "relative_energy_kj_per_mol": 7.5}
{"conformer": "4", "shape": "C1-C2-C3-C4 -173°; C2-C3-C4-N5 -15°; N9-C10-C11-O12 142°; C10-C11-O12-H29 109°; C2-C3-C13-C14 36°; hydrogen bond O12-H···O20 1.93 Å", "relative_energy_kj_per_mol": 7.5}
{"conformer": "5", "shape": "C1-C2-C3-C4 -174°; C2-C3-C4-N5 -55°; N9-C10-C11-O12 115°; C10-C11-O12-H29 -172°; C2-C3-C13-C14 179°", "relative_energy_kj_per_mol": 8.3}